## Reaction energies, calculated (isolated molecules, 298.15 K, from a machine-learned potential, ±0.7 kcal/mol)

reaction	type	heat of reaction (kcal/mol)
Cc1cccc([N+](=O)[O-])c1 + formic acid (O=CO) -> O=C(O)c1cccc([N+](=O)[O-])c1 + methane (C)	reverse of the exchange of groups with methane	-8.3
CNC(=O)c1cccc([N+](=O)[O-])c1 + water (O) -> O=C(O)c1cccc([N+](=O)[O-])c1 + methylamine (CN)	reverse of the condensation of the acid with methylamine	6.5
O=Cc1cccc(Br)c1Cl + hydrogen chloride (Cl) -> O=Cc1cccc(Br)c1 + chlorine (ClCl)	reverse of the chlorination of the aromatic ring	25.1
COC(O)c1cccc(Br)c1 -> O=Cc1cccc(Br)c1 + methanol (CO)	reverse of the addition of methanol to the carbonyl group	8.9